## Computed effects of one substituent (isolated molecules, 298.15 K, machine-learned potential, ±2 kJ/mol)

### Deprotonation enthalpy

substituent: molecule; product; deprotonation enthalpy (kJ/mol)
carboxymethyl: O=C(O)CNC(=O)NCO; O=C(O)C[N-]C(=O)NCO; 1404.5
acetyl: CC(=O)NC(=O)NCO; CC(=O)[N-]C(=O)NCO; 1429.8
silyl: O=C(N[SiH3])NCO; O=C([N-][SiH3])NCO; 1447.4
2-oxopropyl: CC(=O)CNC(=O)NCO; CC(=O)C[N-]C(=O)NCO; 1452.9
dimethylphosphino: CP(C)NC(=O)NCO; CP(C)[N-]C(=O)NCO; 1454.0
hydroxymethyl: O=C(NCO)NCO; O=C([N-]CO)NCO; 1459.8
methoxymethyl: COCNC(=O)NCO; COC[N-]C(=O)NCO; 1466.9
aminomethyl: NCNC(=O)NCO; NC[N-]C(=O)NCO; 1469.6
tert-butyl: CC(C)(C)NC(=O)NCO; CC(C)(C)[N-]C(=O)NCO; 1477.6
H: NC(=O)NCO; [NH-]C(=O)NCO; 1486.3

### Hydrolysis of the C(=O)-N bond with O

substituent: molecule; product; reaction enthalpy (kJ/mol)
methyl: CCC(=O)Nc1cccc(Cc2ccccc2)c1; CCC(=O)O + Nc1cccc(Cc2ccccc2)c1; 5.9
H: CC(=O)Nc1cccc(Cc2ccccc2)c1; CC(=O)O + Nc1cccc(Cc2ccccc2)c1; 6.1
hydroxy: O=C(CO)Nc1cccc(Cc2ccccc2)c1; Nc1cccc(Cc2ccccc2)c1 + O=C(O)CO; 12.7
amino: NCC(=O)Nc1cccc(Cc2ccccc2)c1; NCC(=O)O + Nc1cccc(Cc2ccccc2)c1; 17.8
mercapto: O=C(CS)Nc1cccc(Cc2ccccc2)c1; Nc1cccc(Cc2ccccc2)c1 + O=C(O)CS; 20.8
chloro: O=C(CCl)Nc1cccc(Cc2ccccc2)c1; Nc1cccc(Cc2ccccc2)c1 + O=C(O)CCl; 25.6
bromo: O=C(CBr)Nc1cccc(Cc2ccccc2)c1; Nc1cccc(Cc2ccccc2)c1 + O=C(O)CBr; 25.8
fluoro: O=C(CF)Nc1cccc(Cc2ccccc2)c1; Nc1cccc(Cc2ccccc2)c1 + O=C(O)CF; 26.8

### Hydrolysis of the C(=O)-O bond with O

cyclopropyl: O=C(NCC1CC1)OCF; O=C(O)NCC1CC1 + OCF; -6.2
formyl: O=CCNC(=O)OCF; O=CCNC(=O)O + OCF; -4.8
hydroxymethyl: O=C(NCCO)OCF; O=C(O)NCCO + OCF; -0.5
cyano: N#CCNC(=O)OCF; N#CCNC(=O)O + OCF; -0.4
fluoro: O=C(NCF)OCF; O=C(O)NCF + OCF; -0.4
carbamoyl: NC(=O)CNC(=O)OCF; NC(=O)CNC(=O)O + OCF; -0.2
mercapto: O=C(NCS)OCF; O=C(O)NCS + OCF; -0.2
methylthio: CSCNC(=O)OCF; CSCNC(=O)O + OCF; 0.2
methylsulfonyl: CS(=O)(=O)CNC(=O)OCF; CS(=O)(=O)CNC(=O)O + OCF; 0.5
phenyl: O=C(NCc1ccccc1)OCF; O=C(O)NCc1ccccc1 + OCF; 1.2
ethyl: CCCNC(=O)OCF; CCCNC(=O)O + OCF; 1.4
tert-butyl: CC(C)(C)CNC(=O)OCF; CC(C)(C)CNC(=O)O + OCF; 1.8